Computed conformers (isolated molecules, atoms numbered as in the SMILES, hydrogens last, machine-learned potential, ±0.1 kcal/mol):

**NC[C@@]1(O)C[C@@H](OCCCl)C[C@H]1CCc1cnc(S(N)(=O)=O)s1**

{"conformer": "1", "shape": "H24-N1-C2-C3 -88°; N1-C2-C3-O4 -55°; C2-C3-O4-H28 41°; C5-C6-O7-C8 -80°; C6-O7-C8-C9 167°; hydrogen bond O4-H···N1 2.16 Å", "relative_energy_kcal_per_mol": 0.00}
{"conformer": "2", "shape": "H24-N1-C2-C3 -48°; N1-C2-C3-O4 57°; C2-C3-O4-H28 68°; C5-C6-O7-C8 -167°; C6-O7-C8-C9 170°", "relative_energy_kcal_per_mol": 0.55}
{"conformer": "3", "shape": "H24-N1-C2-C3 179°; N1-C2-C3-O4 50°; C2-C3-O4-H28 173°; C5-C6-O7-C8 -78°; C6-O7-C8-C9 168°", "relative_energy_kcal_per_mol": 2.54}
{"conformer": "4", "shape": "H24-N1-C2-C3 161°; N1-C2-C3-O4 -54°; C2-C3-O4-H28 39°; C5-C6-O7-C8 -82°; C6-O7-C8-C9 -79°; hydrogen bond O4-H···N1 2.14 Å", "relative_energy_kcal_per_mol": 2.89}
{"conformer": "5", "shape": "H24-N1-C2-C3 161°; N1-C2-C3-O4 -51°; C2-C3-O4-H28 38°; C5-C6-O7-C8 -172°; C6-O7-C8-C9 174°; hydrogen bond O4-H···N1 2.09 Å", "relative_energy_kcal_per_mol": 3.04}

**NC[C@@]1(O)C[C@H](OCCCl)C[C@@H]1CCc1cnc(S(N)(=O)=O)s1**

{"conformer": "1", "shape": "H24-N1-C2-C3 -157°; N1-C2-C3-O4 51°; C2-C3-O4-H28 -35°; C5-C6-O7-C8 158°; C6-O7-C8-C9 137°; hydrogen bond O4-H···N1 2.09 Å", "relative_energy_kcal_per_mol": 0.00}
{"conformer": "2", "shape": "H24-N1-C2-C3 -65°; N1-C2-C3-O4 -59°; C2-C3-O4-H28 158°; C5-C6-O7-C8 169°; C6-O7-C8-C9 -177°; hydrogen bond O4-H···O7 2.00 Å", "relative_energy_kcal_per_mol": 0.11}
{"conformer": "3", "shape": "H24-N1-C2-C3 -80°; N1-C2-C3-O4 -53°; C2-C3-O4-H28 39°; C5-C6-O7-C8 177°; C6-O7-C8-C9 -174°; hydrogen bond O4-H···N1 2.12 Å", "relative_energy_kcal_per_mol": 0.52}
{"conformer": "4", "shape": "H24-N1-C2-C3 -64°; N1-C2-C3-O4 -59°; C2-C3-O4-H28 166°; C5-C6-O7-C8 69°; C6-O7-C8-C9 66°; hydrogen bond O4-H···O7 2.00 Å", "relative_energy_kcal_per_mol": 1.15}
{"conformer": "5", "shape": "H24-N1-C2-C3 82°; N1-C2-C3-O4 50°; C2-C3-O4-H28 -32°; C5-C6-O7-C8 87°; C6-O7-C8-C9 -74°; hydrogen bond O4-H···N1 2.05 Å", "relative_energy_kcal_per_mol": 1.44}